Enthalpies of isomers of C7H10FNO2 (calculated, isolated molecules, 298.15 K, from a machine-learned potential, ±0.02 eV)

isomer: enthalpy above the lowest of these (eV)
N[C@](O)(CCF)c1ccco1: 0.280
CC(=O)C[C@](O)(C#N)CCF: 0.000